**Conformers, calculated (gas phase, atoms numbered as in the SMILES, hydrogens last, machine-learned potential, ±0.4 kJ/mol)**

**C#Cn1cc(NC(=O)N(c2cccnc2)C(F)F)cn1**

| conformer | shape | ΔE (kJ/mol) |
| --- | --- | --- |
| 1 | C4-C5-N6-C7 3°; C5-N6-C7-O8 -1°; N6-C7-N9-C10 4°; C7-N9-C10-C11 90°; C7-N9-C16-F17 127° | 0.0 |
| 2 | C4-C5-N6-C7 -176°; C5-N6-C7-O8 -1°; N6-C7-N9-C10 4°; C7-N9-C10-C11 90°; C7-N9-C16-F17 129° | 6.6 |
| 3 | C4-C5-N6-C7 179°; C5-N6-C7-O8 0°; N6-C7-N9-C10 1°; C7-N9-C10-C11 95°; C7-N9-C16-F17 125° | 6.6 |
| 4 | C4-C5-N6-C7 0°; C5-N6-C7-O8 -1°; N6-C7-N9-C10 -180°; C7-N9-C10-C11 -60°; C7-N9-C16-F17 59° | 13.5 |

**C#Cn1cc(NC(=O)c2ncn(CBr)n2)c(C(=O)CC(F)(F)F)c1**

| conformer | shape | ΔE (kJ/mol) |
| --- | --- | --- |
| 1 | C4-C5-N6-C7 0°; C5-N6-C7-O8 1°; N6-C7-C9-N10 1°; C11-N12-C13-Br14 -86°; C5-C16-C17-O18 0°; hydrogen bond N6-H···O18 2.08 Å | 0.0 |
| 2 | C4-C5-N6-C7 0°; C5-N6-C7-O8 0°; N6-C7-C9-N10 -2°; C11-N12-C13-Br14 85°; C5-C16-C17-O18 0°; hydrogen bond N6-H···O18 2.09 Å | 2.5 |
| 3 | C4-C5-N6-C7 -1°; C5-N6-C7-O8 1°; N6-C7-C9-N10 177°; C11-N12-C13-Br14 87°; C5-C16-C17-O18 1°; hydrogen bond N6-H···O18 2.06 Å | 3.3 |
| 4 | C4-C5-N6-C7 -1°; C5-N6-C7-O8 0°; N6-C7-C9-N10 180°; C11-N12-C13-Br14 86°; C5-C16-C17-O18 0°; hydrogen bond N6-H···O18 2.08 Å | 5.6 |